Calculated acidities (isolated molecules, 298.15 K, machine-learned potential, ±2 kJ/mol)

c1cc2c(s1)CNCC2

ion formed	atom	deprotonation enthalpy (kJ/mol)
c1cc2c(s1)C[N-]CC2	N	1606

c1cc2c(s1)NCN2

ion formed	atom	deprotonation enthalpy (kJ/mol)
c1cc2c(s1)[N-]CN2	N	1494
c1cc2c(s1)NC[N-]2	N	1526

c1cc2c[nH]nc2cn1

ion formed	atom	deprotonation enthalpy (kJ/mol)
c1cc2c[n-]nc2cn1	N	1407

c1cc2cc(NCc3cnc4onnc4c3)ncc2[nH]1

ion formed	atom	deprotonation enthalpy (kJ/mol)
c1cc2cc(NCc3cnc4onnc4c3)ncc2[n-]1	N	1412
c1cc2cc([N-]Cc3cnc4onnc4c3)ncc2[nH]1	N	1481